## Conformers, computed (gas phase, atoms numbered as in the SMILES, hydrogens last, from a machine-learned potential, ±0.004 eV)

### OCCc1cccc(/C=N\O)n1

conformer	shape	ΔE (eV)
1	H13-O1-C2-C3 -54°; O1-C2-C3-C4 71°; C2-C3-C4-C5 143°; C7-C8-C9-N10 1°; C9-N10-O11-H22 180°; hydrogen bond O1-H···N12 2.03 Å	0.000
2	H13-O1-C2-C3 -173°; O1-C2-C3-C4 65°; C2-C3-C4-C5 -105°; C7-C8-C9-N10 179°; C9-N10-O11-H22 0°; hydrogen bond O11-H···N12 1.73 Å	0.019
3	H13-O1-C2-C3 -72°; O1-C2-C3-C4 64°; C2-C3-C4-C5 -98°; C7-C8-C9-N10 179°; C9-N10-O11-H22 1°; hydrogen bond O11-H···N12 1.74 Å	0.023
4	H13-O1-C2-C3 72°; O1-C2-C3-C4 179°; C2-C3-C4-C5 -99°; C7-C8-C9-N10 -180°; C9-N10-O11-H22 0°; hydrogen bond O11-H···N12 1.74 Å	0.056

### FCCC[C@H]([SiH3])Cl

conformer	shape	ΔE (eV)
1	F1-C2-C3-C4 55°; C2-C3-C4-C5 54°; C3-C4-C5-Si6 177°	0.000
2	F1-C2-C3-C4 -61°; C2-C3-C4-C5 178°; C3-C4-C5-Si6 -177°	0.002
3	F1-C2-C3-C4 62°; C2-C3-C4-C5 179°; C3-C4-C5-Si6 57°	0.028
4	F1-C2-C3-C4 -67°; C2-C3-C4-C5 74°; C3-C4-C5-Si6 -177°	0.047
5	F1-C2-C3-C4 -178°; C2-C3-C4-C5 180°; C3-C4-C5-Si6 -176°	0.047

### C=CCNC(=O)CC(N)=O

conformer	shape	ΔE (eV)
1	C1-C2-C3-N4 4°; C2-C3-N4-C5 -96°; C3-N4-C5-O6 -4°; N4-C5-C7-C8 -124°; C5-C7-C8-N9 -44°; hydrogen bond N9-H···O6 2.02 Å	0.000
2	C1-C2-C3-N4 6°; C2-C3-N4-C5 -100°; C3-N4-C5-O6 -3°; N4-C5-C7-C8 -125°; C5-C7-C8-N9 -44°; hydrogen bond N9-H···O6 2.02 Å	0.000
3	C1-C2-C3-N4 -120°; C2-C3-N4-C5 -112°; C3-N4-C5-O6 -2°; N4-C5-C7-C8 -130°; C5-C7-C8-N9 -42°; hydrogen bond N9-H···O6 2.00 Å	0.002
4	C1-C2-C3-N4 -119°; C2-C3-N4-C5 -127°; C3-N4-C5-O6 0°; N4-C5-C7-C8 126°; C5-C7-C8-N9 44°; hydrogen bond N9-H···O6 2.01 Å	0.002
5	C1-C2-C3-N4 -122°; C2-C3-N4-C5 -92°; C3-N4-C5-O6 -5°; N4-C5-C7-C8 -41°; C5-C7-C8-N9 -129°; hydrogen bond N4-H···O10 1.99 Å	0.022

### CC(=O)OC[C@](N)(O)Cl

conformer	shape	ΔE (eV)
1	C1-C2-O4-C5 175°; C2-O4-C5-C6 86°; O4-C5-C6-N7 66°; C5-C6-N7-H15 70°; C5-C6-O8-H17 -25°; hydrogen bond O8-H···O3 1.97 Å	0.000
2	C1-C2-O4-C5 175°; C2-O4-C5-C6 90°; O4-C5-C6-N7 67°; C5-C6-N7-H15 178°; C5-C6-O8-H17 -34°; hydrogen bond O8-H···O3 2.11 Å	0.059
3	C1-C2-O4-C5 -179°; C2-O4-C5-C6 176°; O4-C5-C6-N7 174°; C5-C6-N7-H15 68°; C5-C6-O8-H17 -53°	0.068
4	C1-C2-O4-C5 177°; C2-O4-C5-C6 94°; O4-C5-C6-N7 -58°; C5-C6-N7-H15 -37°; C5-C6-O8-H17 165°	0.088
5	C1-C2-O4-C5 -179°; C2-O4-C5-C6 180°; O4-C5-C6-N7 54°; C5-C6-N7-H15 71°; C5-C6-O8-H17 167°	0.110

### C[Si](C)(C)[C@H](O)CC(=O)CS(C)(=O)=O

conformer	shape	ΔE (eV)
1	C1-Si2-C5-O6 -180°; Si2-C5-O6-H25 169°; Si2-C5-C7-C8 -178°; C5-C7-C8-O9 -4°; C7-C8-C10-S11 -93°; hydrogen bond O6-H···O9 2.18 Å	0.000
2	C1-Si2-C5-O6 56°; Si2-C5-O6-H25 -75°; Si2-C5-C7-C8 178°; C5-C7-C8-O9 53°; C7-C8-C10-S11 75°; hydrogen bond O6-H···O14 2.06 Å	0.012
3	C1-Si2-C5-O6 159°; Si2-C5-O6-H25 -180°; Si2-C5-C7-C8 67°; C5-C7-C8-O9 -55°; C7-C8-C10-S11 -74°; hydrogen bond O6-H···O13 2.08 Å	0.029
4	C1-Si2-C5-O6 -61°; Si2-C5-O6-H25 171°; Si2-C5-C7-C8 -180°; C5-C7-C8-O9 -4°; C7-C8-C10-S11 93°; hydrogen bond O6-H···O9 2.16 Å	0.032
5	C1-Si2-C5-O6 -53°; Si2-C5-O6-H25 -72°; Si2-C5-C7-C8 74°; C5-C7-C8-O9 13°; C7-C8-C10-S11 97°; hydrogen bond O6-H···O9 2.08 Å	0.033

### CP(C)C(=O)CC(C)(C)C

conformer	shape	ΔE (eV)
1	C1-P2-C4-O5 -31°; P2-C4-C6-C7 160°; C4-C6-C7-C8 -56°	0.000
2	C1-P2-C4-O5 16°; P2-C4-C6-C7 -108°; C4-C6-C7-C8 173°	0.004
3	C1-P2-C4-O5 -18°; P2-C4-C6-C7 -135°; C4-C6-C7-C8 52°	0.012